Enthalpies of isomers (computed, isolated molecules, 298.15 K, machine-learned potential, ±0.5 kcal/mol)

**C8H15NOSi**

| isomer | relative enthalpy (kcal/mol) |
| --- | --- |
| C[Si](C)(C)[C@@H](C=O)CCC#N | 0.0 |
| C#CCC[C@@H](N=O)[Si](C)(C)C | 82.5 |
| C#CC[C@@H](C[Si](C)(C)C)N=O | 83.9 |

**C9H15N**

| isomer | relative enthalpy (kcal/mol) |
| --- | --- |
| C=C/C=C/N[C@@H](C=C)CC | 0.0 |
| C=C/C=C/N(C)CC(=C)C | 2.6 |
| C=CC/C=C/N(C)CC=C | 12.1 |
| CC#C/C=C/N(C)CCC | 13.8 |
| C=CCN(C)/C=C/C1CC1 | 17.6 |
| CC#CCN(C)/C=C/CC | 18.9 |
| C#CCCN(C)/C=C/CC | 21.5 |
| C#CC/C=C/N(C)CCC | 21.9 |